Dissociation curves, calculated (isolated molecules, molecules kept rigid in the shapes that they have in contact, zero with the same shapes far apart, ±0.004 eV)

**[SiH3]C1=NCCO1 and hydrogen chloride, Cl, N···H**

distance (Å)  interaction energy (eV)
1.37          -0.177
1.57          -0.377
1.77          -0.422
1.97          -0.397
2.17          -0.347
2.47          -0.265
2.77          -0.196
3.27          -0.118
3.77          -0.073
4.77          -0.032
5.77          -0.016
7.77          -0.006

**dimethyl sulfone, CS(C)(=O)=O and dimethyl sulfone, CS(C)(=O)=O, S···S**

distance (Å)  interaction energy (eV)
3.89          -0.282
4.09          -0.441
4.29          -0.479
4.49          -0.456
4.69          -0.408
4.99          -0.326
5.29          -0.255
5.79          -0.169
6.29          -0.114
7.29          -0.060
8.29          -0.035
10.29         -0.016

**thiophene, c1ccsc1 and urea, NC(N)=O, S···N**

distance (Å)  interaction energy (eV)
3.47          -0.120
3.67          -0.191
3.87          -0.208
4.07          -0.198
4.27          -0.176
4.57          -0.139
4.87          -0.106
5.37          -0.067
5.87          -0.043
6.87          -0.018
7.87          -0.009
9.87          -0.003